# Enthalpies of isomers (computed, isolated molecules, 298.15 K)

## C17H16ClF2NO2S (±1.4 kJ/mol)

isomer	ΔH relative to the lowest isomer listed (kJ/mol)
CCN[C@H](c1ccsc1Cl)C(F)(F)OC(=O)[C@@H]1Cc2ccccc21	0.9
CCN[C@H](c1ccsc1Cl)C(F)(F)OC(=O)[C@H]1Cc2ccccc21	0.0

## C15H25N7O (±4 kJ/mol)

isomer	ΔH relative to the lowest isomer listed (kJ/mol)
NN[C@H]1CCC[C@@](CNC2CC2)(NC(=O)c2ncncn2)CC1	85.8
CCCN1C[C@H](C)C[C@H]1C(=O)N[C@@H]1CCNc2nnncc2N1	0.0

## C15H12O (±3 kJ/mol)

isomer	ΔH relative to the lowest isomer listed (kJ/mol)
O=C/C=C/c1cccc(-c2ccccc2)c1	0.0
C1=C(Oc2ccccc2)[C@H]1c1ccccc1	235.0
C#Cc1cccc(COc2ccccc2)c1	153.9
C#CCOc1cccc(-c2ccccc2)c1	162.2
C#C[C@H](Oc1ccccc1)c1ccccc1	176.8